Geometry and vibrations, computed (isolated molecules, Å, at the energy minimum)

CCO[C@H](O)c1ccc(C[C@@]23CCN[C@@H]2COCC3)cc1, C17H25NO3

46
CCO[C@H](O)c1ccc(C[C@@]23CCN[C@@H]2COCC3)cc1 C17H25NO3
C 5.872 -0.493 2.987
C 4.821 -1.565 3.186
O 3.662 -1.323 2.388
C 2.757 -0.438 2.978
O 2.105 -1.015 4.084
C 1.784 0.023 1.918
C 0.586 0.624 2.306
C -0.310 1.090 1.354
C -0.038 0.967 -0.010
C -1.017 1.451 -1.046
C -2.154 0.470 -1.370
C -3.108 0.236 -0.197
C -4.427 -0.190 -0.866
N -4.388 0.342 -2.244
C -3.129 1.071 -2.403
C -2.623 0.990 -3.830
O -2.250 -0.329 -4.182
C -1.194 -0.786 -3.353
C -1.636 -0.873 -1.903
C 1.166 0.374 -0.386
C 2.071 -0.093 0.562
H 5.515 0.484 3.309
H 6.152 -0.428 1.937
H 6.762 -0.730 3.569
H 4.530 -1.652 4.234
H 5.199 -2.532 2.861
H 3.286 0.420 3.404
H 1.545 -1.720 3.745
H 0.362 0.729 3.359
H -1.229 1.564 1.674
H -0.469 1.685 -1.962
H -1.472 2.385 -0.707
H -2.737 -0.504 0.512
H -3.254 1.174 0.344
H -4.531 -1.275 -0.882
H -5.285 0.210 -0.326
H -4.384 -0.428 -2.900
H -3.288 2.129 -2.158
H -1.768 1.665 -3.960
H -3.406 1.288 -4.525
H -0.909 -1.765 -3.733
H -0.332 -0.115 -3.463
H -0.814 -1.231 -1.279
H -2.431 -1.619 -1.841
H 1.405 0.281 -1.439
H 2.999 -0.550 0.255

Vibrational wavenumbers, cm⁻¹: 14, 24, 31, 53, 64, 95, 115, 123, 145, 170, 178, 187, 224, 254, 260, 305, 331, 347, 356, 364, 399, 416, 419, 430, 447, 465, 502, 522, 595, 621, 648, 652, 676, 703, 723, 740, 783, 806, 828, 834, 843, 861, 862, 884, 890, 910, 914, 944, 976, 979, 989, 995, 1021, 1027, 1042, 1049, 1056, 1063, 1085, 1104, 1108, 1113, 1132, 1136, 1159, 1182, 1191, 1198, 1212, 1229, 1234, 1242, 1245, 1261, 1272, 1280, 1291, 1314, 1323, 1328, 1334, 1344, 1352, 1355, 1366, 1377, 1388, 1390, 1401, 1407, 1421, 1421, 1437, 1447, 1483, 1484, 1487, 1497, 1498, 1499, 1505, 1513, 1525, 1533, 1552, 1620, 1664, 2982, 2988, 3001, 3026, 3033, 3037, 3040, 3045, 3046, 3056, 3072, 3079, 3085, 3101, 3105, 3107, 3108, 3123, 3135, 3164, 3176, 3196, 3218, 3535, 3804
Zero-point energy: 1060.8 kJ/mol
Entropy at 298.15 K (vibrations below 60 cm^-1 counted as 60): 602.7 J/(mol K)
Rotational constants (GHz): 0.795, 0.123, 0.115

C1C[C@H]2SCNC[C@H]2OCS1, C7H13NOS2

24
C1C[C@H]2SCNC[C@H]2OCS1 C7H13NOS2
C -1.462 -0.352 -1.879
C -0.514 0.772 -1.471
C 0.847 0.316 -0.949
S 1.882 1.737 -0.478
C 1.125 2.067 1.127
N 1.198 0.903 1.989
C 0.329 -0.174 1.522
C 0.872 -0.699 0.199
O 0.286 -1.927 -0.241
C -1.025 -2.253 0.112
S -2.321 -1.103 -0.479
H -2.261 0.051 -2.501
H -0.953 -1.126 -2.452
H -1.018 1.401 -0.736
H -0.319 1.402 -2.342
H 1.392 -0.150 -1.773
H 1.705 2.879 1.560
H 0.098 2.419 0.968
H 0.928 1.168 2.928
H -0.715 0.142 1.411
H 0.370 -0.981 2.255
H 1.921 -0.942 0.369
H -1.170 -2.321 1.192
H -1.195 -3.230 -0.331

Vibrational wavenumbers, cm⁻¹: 104, 118, 168, 195, 246, 273, 280, 330, 346, 379, 390, 447, 471, 536, 594, 679, 682, 727, 766, 791, 848, 873, 931, 952, 970, 974, 993, 1021, 1065, 1098, 1142, 1154, 1167, 1188, 1213, 1242, 1260, 1282, 1293, 1305, 1318, 1352, 1358, 1361, 1379, 1404, 1424, 1458, 1481, 1483, 1486, 1505, 1522, 2976, 2994, 3034, 3040, 3051, 3059, 3074, 3086, 3090, 3111, 3114, 3120, 3522
Zero-point energy: 534.1 kJ/mol
Entropy at 298.15 K (vibrations below 60 cm^-1 counted as 60): 412.5 J/(mol K)
Rotational constants (GHz): 1.480, 0.648, 0.564

COC(=O)c1ccc(C(N)=O)cn1, C8H8N2O3

21
COC(=O)c1ccc(C(N)=O)cn1 C8H8N2O3
C -1.037 -4.221 0.320
O -0.514 -2.929 -0.007
C -0.947 -1.952 0.784
O -1.717 -2.110 1.701
C -0.381 -0.610 0.428
C -0.759 0.479 1.211
C -0.245 1.725 0.896
C 0.613 1.838 -0.194
C 1.167 3.188 -0.526
N 1.660 3.341 -1.787
O 1.191 4.082 0.297
C 0.936 0.681 -0.902
N 0.456 -0.526 -0.607
H -0.767 -4.489 1.338
H -2.119 -4.224 0.226
H -0.586 -4.902 -0.391
H -1.434 0.325 2.038
H -0.486 2.608 1.469
H 1.938 4.271 -2.045
H 1.395 2.711 -2.520
H 1.635 0.714 -1.728

Vibrational wavenumbers, cm⁻¹: 35, 60, 67, 120, 144, 164, 217, 256, 278, 335, 352, 410, 434, 456, 477, 538, 561, 638, 656, 710, 753, 782, 824, 856, 900, 958, 1011, 1020, 1041, 1097, 1133, 1153, 1170, 1185, 1228, 1280, 1327, 1348, 1387, 1416, 1480, 1497, 1506, 1523, 1611, 1630, 1644, 1762, 1775, 3067, 3149, 3168, 3184, 3210, 3228, 3601, 3734
Zero-point energy: 416.0 kJ/mol
Entropy at 298.15 K (vibrations below 60 cm^-1 counted as 60): 456.5 J/(mol K)
Rotational constants (GHz): 2.700, 0.367, 0.325

O=[N+]([O-])[C@H](c1ccccc1)c1ccc(F)cc1, C13H10FNO2

27
O=[N+]([O-])[C@H](c1ccccc1)c1ccc(F)cc1 C13H10FNO2
O -2.998 0.020 1.710
N -2.332 -0.057 0.691
O -2.766 0.024 -0.446
C -0.835 -0.237 0.868
C -0.156 1.110 0.782
C 1.006 1.287 1.532
C 1.715 2.479 1.463
C 1.261 3.511 0.648
C 0.098 3.342 -0.093
C -0.610 2.145 -0.031
C -0.319 -1.267 -0.101
C -0.263 -2.599 0.303
C 0.185 -3.589 -0.563
C 0.573 -3.216 -1.836
F 1.010 -4.161 -2.681
C 0.532 -1.902 -2.270
C 0.084 -0.926 -1.391
H -0.749 -0.612 1.884
H 1.358 0.486 2.170
H 2.614 2.604 2.048
H 1.808 4.441 0.595
H -0.265 4.142 -0.722
H -1.512 2.023 -0.615
H -0.575 -2.869 1.304
H 0.238 -4.625 -0.265
H 0.848 -1.660 -3.273
H 0.050 0.105 -1.711

Vibrational wavenumbers, cm⁻¹: 20, 26, 47, 53, 87, 150, 181, 219, 268, 300, 355, 375, 407, 422, 424, 494, 523, 535, 617, 625, 645, 699, 710, 734, 752, 786, 825, 830, 853, 862, 868, 909, 930, 944, 966, 980, 994, 1011, 1019, 1035, 1053, 1108, 1117, 1176, 1180, 1206, 1208, 1220, 1272, 1295, 1306, 1324, 1333, 1355, 1374, 1393, 1453, 1488, 1534, 1554, 1612, 1634, 1646, 1653, 1659, 3118, 3175, 3180, 3187, 3196, 3202, 3204, 3212, 3219, 3220
Zero-point energy: 535.6 kJ/mol
Entropy at 298.15 K (vibrations below 60 cm^-1 counted as 60): 495.9 J/(mol K)
Rotational constants (GHz): 0.756, 0.306, 0.258

CCO/C(=C/c1nnno1)c1nc(CN)co1, C9H11N5O3

28
CCO/C(=C/c1nnno1)c1nc(CN)co1 C9H11N5O3
C 2.971 1.806 -2.951
C 2.724 1.350 -1.536
O 1.382 0.859 -1.479
C 0.961 0.336 -0.320
C 1.677 0.299 0.821
C 1.278 -0.360 2.043
N 1.800 -0.115 3.214
N 1.172 -1.000 4.053
N 0.353 -1.724 3.452
O 0.387 -1.341 2.080
C -0.420 -0.152 -0.437
N -1.408 0.110 0.351
C -2.484 -0.579 -0.200
C -3.828 -0.557 0.452
N -3.840 -1.041 1.828
C -2.052 -1.217 -1.312
O -0.723 -0.946 -1.485
H 3.984 2.194 -3.040
H 2.271 2.592 -3.225
H 2.853 0.976 -3.644
H 3.405 0.548 -1.244
H 2.830 2.175 -0.828
H 2.633 0.790 0.888
H -4.522 -1.152 -0.140
H -4.204 0.466 0.453
H -3.208 -0.479 2.384
H -3.479 -1.986 1.864
H -2.514 -1.854 -2.042

Vibrational wavenumbers, cm⁻¹: 17, 30, 54, 57, 72, 103, 117, 140, 151, 186, 208, 252, 274, 294, 320, 350, 375, 390, 435, 551, 621, 640, 663, 681, 714, 724, 755, 775, 789, 821, 850, 873, 892, 913, 917, 978, 990, 1009, 1045, 1071, 1095, 1114, 1137, 1148, 1159, 1188, 1204, 1259, 1283, 1313, 1332, 1376, 1390, 1397, 1403, 1417, 1429, 1446, 1490, 1495, 1510, 1528, 1546, 1614, 1632, 1671, 1704, 3030, 3058, 3059, 3078, 3105, 3140, 3147, 3237, 3297, 3499, 3580
Zero-point energy: 559.9 kJ/mol
Entropy at 298.15 K (vibrations below 60 cm^-1 counted as 60): 540.5 J/(mol K)
Rotational constants (GHz): 0.521, 0.390, 0.238